Distorted molecules: computed positions (Å) and forces (eV/Å, ±0.009); atoms in the order of the SMILES, hydrogens last

**FC(F)(F)c1ccc(C2CC2)cc1**

Energy above the relaxed shape: 0.378 eV

22
positions, forces
F 2.951 -0.080 3.055 -1.238 0.921 0.141
C 1.876 0.827 2.999 1.944 -1.663 -1.898
F 1.239 0.770 4.103 -1.053 -0.274 2.322
F 2.430 2.011 2.909 0.600 1.200 -0.093
C 1.016 0.517 1.835 -0.772 -1.070 -1.969
C -0.362 0.797 1.854 1.376 0.176 0.302
C -1.153 0.554 0.754 -0.221 -0.405 -0.342
C -0.619 -0.054 -0.383 -0.651 0.497 -0.442
C -1.502 -0.291 -1.555 0.026 -0.216 -0.657
C -1.243 -1.516 -2.430 -2.281 0.460 -0.645
C -0.941 -0.168 -3.004 -1.579 -0.021 0.790
C 0.733 -0.363 -0.408 0.551 -0.783 -1.286
C 1.546 -0.109 0.663 -0.121 0.871 1.833
H -0.766 1.240 2.735 -0.365 0.234 0.429
H -2.211 0.794 0.780 0.130 0.003 0.014
H -2.559 0.006 -1.396 0.893 -0.266 -0.278
H -0.459 -2.161 -2.152 0.826 -0.520 0.258
H -2.154 -2.033 -2.816 0.977 0.462 0.390
H 0.062 0.125 -3.129 1.010 0.279 0.084
H -1.625 0.277 -3.730 0.201 -0.363 0.227
H 1.186 -0.845 -1.311 -0.515 0.480 0.901
H 2.581 -0.392 0.654 0.265 -0.004 -0.081

Bond to hydrogen, length, relaxed length, force on H away from its neighbour:
C6–H14 1.066 1.080 0.590
C7–H15 1.085 1.081 -0.126
C9–H16 1.109 1.081 -0.962
C10–H17 1.053 1.079 1.002
C10–H18 1.116 1.079 -1.146
C11–H19 1.052 1.080 1.030
C11–H20 1.092 1.079 -0.425
C12–H21 1.119 1.082 -1.142
C13–H22 1.073 1.079 0.257

**C#CCc1cc(Br)on1**

Energy above the relaxed shape: 1.544 eV

13
positions, forces
C -2.325 -1.547 -0.540 -3.351 -2.245 -3.012
C -1.535 -1.301 0.291 1.441 1.346 1.342
C -0.593 -0.740 1.195 2.910 -2.305 -2.036
C 0.267 0.296 0.596 2.854 0.088 -5.552
C 0.981 0.346 -0.780 -2.829 -3.595 1.325
C 1.584 1.499 -0.742 2.512 -0.667 -5.135
Br 2.737 2.198 -2.042 0.078 -0.006 -0.411
O 1.507 2.230 0.247 -2.390 0.406 5.158
N 0.591 1.379 1.137 0.020 3.318 3.596
H -3.048 -2.083 -1.156 0.652 0.814 0.375
H 0.025 -1.606 1.517 -0.005 0.773 0.218
H -1.031 -0.309 1.967 -2.087 1.581 3.804
H 0.911 -0.404 -1.568 0.198 0.490 0.327

Bond to hydrogen, length, relaxed length, force on H away from its neighbour:
C1–H10 1.091 1.062 -1.044
C3–H11 1.112 1.091 -0.542
C3–H12 0.987 1.088 4.593
C5–H13 1.090 1.073 -0.586